Geometry, calculated (gas phase, Å, at the energy minimum)

26
C8H15NOS
C 2.99 -1.54 -0.35
H 1.75 0.56 -1.12
C 1.39 0.08 -0.20
H 1.64 1.69 1.14
H -3.28 0.52 0.39
H -2.19 2.24 -0.63
H 3.57 -1.13 -1.18
H -0.52 2.75 0.93
H 0.25 2.64 -0.63
H -0.42 -2.43 0.63
H -2.19 -1.28 -0.82
C -2.20 0.41 0.50
N -0.50 -1.44 0.45
H -1.30 0.95 -1.39
C -1.89 -1.06 0.21
C 0.43 -1.06 -0.60
H -0.12 -0.77 -1.51
S 1.54 -2.43 -1.05
C 0.80 1.10 0.76
H 0.38 0.55 1.60
O 2.49 -0.53 0.47
H 3.59 -2.22 0.24
C -1.50 1.42 -0.42
H -1.97 0.63 1.55
H -2.50 -1.68 0.87
C -0.23 2.04 0.15
SMILES: C1CCN[C@@H]2SCO[C@@H]2CC1

42
C14H23N3O2
H 1.63 1.34 -2.04
H 0.05 -0.65 -2.21
H 0.55 -2.19 0.36
N -1.67 3.05 1.80
H -1.55 -0.58 0.38
C 1.28 2.59 -0.33
H 2.04 2.19 3.23
C -1.06 -4.09 -0.57
H -1.49 -2.65 0.97
C -0.06 -3.30 -1.42
C -1.47 -0.52 -0.71
H -3.69 -1.92 0.23
H -0.54 -2.96 -2.34
C 2.62 2.33 0.38
H 2.79 4.32 1.18
C 0.87 1.45 -1.25
N -0.75 3.16 2.64
C -3.03 -2.41 -0.50
H 1.87 3.93 3.38
C 0.48 3.02 2.05
H 3.42 2.42 -0.35
C -0.02 -0.74 -1.12
O -1.05 2.82 0.50
H 2.61 1.30 0.75
H -1.62 -4.76 -1.22
C -2.04 -3.27 0.27
H -0.08 1.69 -1.73
H 0.73 -3.99 -1.71
C 0.58 -2.09 -0.73
C 1.83 3.10 2.67
N -2.38 -1.44 -1.38
H -3.10 -0.92 -1.87
C 2.85 3.29 1.55
O 0.78 0.27 -0.49
H -2.63 -3.96 0.88
H -3.65 -3.05 -1.13
H 3.86 3.16 1.94
C 0.26 2.81 0.73
H 1.35 3.49 -0.94
H -1.74 0.51 -0.97
H 1.64 -2.03 -0.99
H -0.50 -4.72 0.12
SMILES: C1CCNC[C@@H](OC[C@@H]2CCCc3nnoc32)CC1

21
C6H13NS
H -1.87 0.88 1.50
H 2.10 -1.81 -1.15
H 0.27 -0.65 -2.42
H -2.15 1.28 -0.79
C 1.33 -1.22 -0.65
C 0.06 -1.21 -1.50
C -1.21 -0.66 -0.86
C -1.19 0.83 -0.53
C 1.46 0.77 1.31
N 0.11 0.34 1.55
H 1.60 1.86 1.42
H -0.78 2.21 1.08
H 1.14 -1.68 0.32
H -2.03 -0.86 -1.55
H 2.10 0.27 2.03
H -0.44 1.33 -1.13
H -0.13 -2.25 -1.81
S 2.06 0.41 -0.37
H -0.04 0.25 2.54
C -0.96 1.13 0.95
H -1.43 -1.23 0.05
SMILES: C1CCNCSCC1

18
C5H11NO
H 2.63 0.44 -0.04
H -0.76 -1.42 1.77
H -1.74 1.60 -1.11
C -0.45 -0.96 0.83
H -2.10 -0.09 -1.52
C 1.01 -0.51 0.99
H 1.60 -1.34 1.38
N 0.86 1.03 -0.92
H -2.41 -0.05 0.80
H -0.52 -1.73 0.06
H 1.04 0.28 1.74
H 1.41 1.44 -1.67
O -0.18 0.35 -1.64
C 1.67 -0.01 -0.28
H -1.09 1.07 1.09
H 1.83 -0.84 -0.98
C -1.39 0.20 0.50
C -1.42 0.56 -0.98
SMILES: C1CCNOCC1

32
C10H19NO2
H -0.25 4.24 1.02
O -0.62 0.14 0.93
C -0.25 1.45 1.35
C -1.42 2.08 2.11
C 1.26 -1.69 -2.34
H 1.01 0.45 -2.28
C -0.01 2.41 0.16
H -0.41 1.93 -0.73
H -2.65 2.71 0.44
C 0.47 -0.70 0.67
H 1.87 -2.90 0.10
H 1.04 2.64 -0.00
H 0.64 1.37 1.99
H -0.38 -0.44 -1.66
H -2.46 3.98 1.66
H 2.35 -1.65 -2.25
O 1.26 -0.25 -0.40
C -0.10 -2.10 0.49
H 1.28 -3.82 -2.19
N -0.78 3.63 0.42
H -0.35 -2.46 1.49
H 1.03 -1.67 -3.41
H -2.16 1.32 2.38
H 0.58 -4.09 0.08
H -1.06 2.55 3.03
H -0.31 -3.11 -2.02
C 0.74 -2.99 -1.74
C -1.95 3.15 1.16
H 1.16 -0.67 1.52
C 0.83 -3.07 -0.22
H -1.04 -2.02 -0.05
C 0.71 -0.43 -1.70
SMILES: C1CCO[C@@H](O[C@@H]2CCNC2)CC1

32
C11H19NO
H -2.29 0.24 1.52
C -2.41 -1.18 -0.95
H -2.68 -0.12 -1.00
C -1.80 -0.75 1.52
H -2.01 -2.65 0.57
H 0.46 -0.37 -2.76
H -3.20 -1.71 -1.49
C -2.46 -1.66 0.50
C 3.03 0.87 1.08
H -1.34 -1.77 -2.71
H 2.37 2.89 0.42
O -0.41 -0.59 1.31
C 0.72 0.18 -0.72
H -0.87 1.17 0.34
H -0.53 -2.21 -1.23
C 2.07 1.85 0.38
N 2.01 0.59 2.12
C 1.00 1.38 1.39
H 0.98 2.19 -1.46
C -0.18 -0.19 -1.89
H 0.50 2.11 2.02
C 1.59 1.40 -1.00
H 3.31 0.02 0.46
H -3.50 -1.77 0.80
H 1.75 -0.38 2.22
H -0.80 0.68 -2.15
C -1.09 -1.41 -1.71
C -0.00 0.55 0.57
H 3.94 1.31 1.50
H 2.41 1.18 -1.68
H 1.36 -0.68 -0.49
H -1.92 -1.17 2.52
SMILES: C1CCO[C@@H]2[C@@H](CC1)C[C@@H]1CN[C@@H]12